Geometry (computed, isolated molecules, Å, at the energy minimum)

COC(C)=[N+]=[N-], C3H6N2O

Rotational constants (GHz): 5.253, 2.985, 2.095

12
COC(C)=[N+]=[N-]
H 1.236 1.426 0.572
C 1.375 0.465 1.070
H 0.829 0.463 2.014
H 2.432 0.304 1.258
C -0.729 0.183 -1.435
H -0.441 1.235 -1.425
H -1.802 0.128 -1.599
N -2.012 -1.689 1.191
H -0.224 -0.297 -2.275
O 0.942 -0.607 0.236
N -1.242 -1.126 0.550
C -0.367 -0.485 -0.156

CS(=O)(=O)CC=[N+]=[N-], C3H6N2O2S

Rotational constants (GHz): 3.652, 1.093, 1.035

14
CS(=O)(=O)CC=[N+]=[N-]
N 0.208 -1.941 -1.043
H 0.007 -0.438 -2.378
C 1.039 0.386 1.270
H 1.630 1.152 1.767
H 1.662 -0.183 0.585
O -1.076 1.903 1.294
C -0.316 -0.815 -1.424
H 0.557 -0.253 2.004
O 0.462 2.035 -0.655
S -0.195 1.266 0.360
H -1.564 -0.655 0.324
C -1.127 -0.034 -0.456
N 0.644 -2.935 -0.697
H -1.930 0.511 -0.953